## Computed bonds broken and formed (gas phase, 298.15 K, bond dissociation enthalpies in kcal/mol, ±0.5 kcal/mol)

C#CCC(=O)NCCO + N (ammonia) -> NNCCO + C#CCC=O: ΔH 52.7 kcal/mol
  broken: N-C in C#CCC(=O)NCCO 100.0, N-H in N (ammonia) 107.2
  formed: N-N in NNCCO 64.3, C-H in C#CCC=O 90.2

CCc1nccc(S)n1 + N (ammonia) -> CN (methylamine) + Cc1nccc(S)n1: ΔH 10.9 kcal/mol
  broken: C-C in CCc1nccc(S)n1 80.5, N-H in N (ammonia) 107.2
  formed: C-N in CN (methylamine) 84.2, C-H in Cc1nccc(S)n1 92.6